## Bond dissociation enthalpies, calculated (isolated molecules, 298.15 K, ±2 kJ/mol)

### Sc1ccc(S)[nH]1

| bond | radicals formed | bond dissociation enthalpy (kJ/mol) |
| --- | --- | --- |
| C-H | Sc1[c]cc(S)[nH]1 + [H] | 501 |
| C-S | [SH] + Sc1cc[c][nH]1 | 398 |
| N-H | SC1=CC=C(S)[N]1 + [H] | 342 |
| S-H | [S]c1ccc(S)[nH]1 + [H] | 301 |

### c1ccc(-c2ccc(-c3ccccc3)[nH]2)cc1

| bond | radicals formed | bond dissociation enthalpy (kJ/mol) |
| --- | --- | --- |
| C-C | [c]1ccccc1 + [c]1ccc(-c2ccccc2)[nH]1 | 530 |
| C-H | [c]1cc(-c2ccccc2)[nH]c1-c1ccccc1 + [H] | 498 |
| C-H | [c]1ccc(-c2ccc(-c3ccccc3)[nH]2)cc1 + [H] | 473 |
| C-H | [c]1cccc(-c2ccc(-c3ccccc3)[nH]2)c1 + [H] | 471 |
| C-H | [c]1ccccc1-c1ccc(-c2ccccc2)[nH]1 + [H] | 466 |
| N-H | C1=C(c2ccccc2)[N]C(c2ccccc2)=C1 + [H] | 347 |

### Brc1cc(-c2ccccc2)[nH]n1

| bond | radicals formed | bond dissociation enthalpy (kJ/mol) |
| --- | --- | --- |
| C-C | Brc1c[c][nH]n1 + [c]1ccccc1 | 526 |
| C-H | Brc1[c]c(-c2ccccc2)[nH]n1 + [H] | 509 |
| C-H | Brc1cc(-c2cc[c]cc2)[nH]n1 + [H] | 474 |
| C-H | Brc1cc(-c2c[c]ccc2)[nH]n1 + [H] | 473 |
| C-H | Brc1cc(-c2[c]cccc2)[nH]n1 + [H] | 469 |
| N-H | BrC1=N[N]C(c2ccccc2)=C1 + [H] | 413 |
| C-Br | [Br] + [c]1cc(-c2ccccc2)[nH]n1 | 355 |

### C#CCc1cc(-c2ccncc2)[nH]n1

| bond | radicals formed | bond dissociation enthalpy (kJ/mol) |
| --- | --- | --- |
| C-H | [C]#CCc1cc(-c2ccncc2)[nH]n1 + [H] | 558 |
| C-C | C#CCc1c[c][nH]n1 + [c]1ccncc1 | 522 |
| C-H | C#CCc1[c]c(-c2ccncc2)[nH]n1 + [H] | 506 |
| C-C | [C]#C + [CH2]c1cc(-c2ccncc2)[nH]n1 | 478 |
| C-H | C#CCc1cc(-c2[c]cncc2)[nH]n1 + [H] | 469 |
| C-H | C#CCc1cc(-c2c[c]ncc2)[nH]n1 + [H] | 450 |
| N-H | C#CCC1=N[N]C(c2ccncc2)=C1 + [H] | 419 |
| C-C | C#C[CH2] + [c]1cc(-c2ccncc2)[nH]n1 | 407 |
| C-H | C#C[CH]c1cc(-c2ccncc2)[nH]n1 + [H] | 339 |

### C#CCc1cc(Br)[nH]n1

| bond | radicals formed | bond dissociation enthalpy (kJ/mol) |
| --- | --- | --- |
| C-H | [C]#CCc1cc(Br)[nH]n1 + [H] | 559 |
| C-H | C#CCc1[c]c(Br)[nH]n1 + [H] | 511 |
| C-C | [C]#C + [CH2]c1cc(Br)[nH]n1 | 478 |
| N-H | C#CCC1=N[N]C(Br)=C1 + [H] | 427 |
| C-C | C#C[CH2] + Brc1c[c]n[nH]1 | 405 |
| C-Br | C#CCc1c[c][nH]n1 + [Br] | 359 |
| C-H | C#C[CH]c1cc(Br)[nH]n1 + [H] | 339 |

### C#CCc1cc[nH]n1

| bond | radicals formed | bond dissociation enthalpy (kJ/mol) |
| --- | --- | --- |
| C-H | [C]#CCc1cc[nH]n1 + [H] | 558 |
| C-H | C#CCc1[c]c[nH]n1 + [H] | 507 |
| C-H | C#CCc1c[c][nH]n1 + [H] | 500 |
| C-C | [C]#C + [CH2]c1cc[nH]n1 | 478 |
| N-H | C#CCC1=N[N]C=C1 + [H] | 444 |
| C-C | C#C[CH2] + [c]1cc[nH]n1 | 405 |
| C-H | C#C[CH]c1cc[nH]n1 + [H] | 339 |